Calculated bond dissociation enthalpy by substituent (isolated molecules, 298.15 K, ±0.03 eV):

substituent: molecule, product, bond dissociation enthalpy (eV)
trifluoromethoxy: O=CCC(COC(F)(F)F)c1ccc(F)cc1, O=CC[C](COC(F)(F)F)c1ccc(F)cc1 + [H], 3.888
vinyl: C=CCC(CC=O)c1ccc(F)cc1, C=CC[C](CC=O)c1ccc(F)cc1 + [H], 3.789
H: CC(CC=O)c1ccc(F)cc1, C[C](CC=O)c1ccc(F)cc1 + [H], 3.785
aminomethyl: NCCC(CC=O)c1ccc(F)cc1, NCC[C](CC=O)c1ccc(F)cc1 + [H], 3.799
2-oxopropyl: CC(=O)CCC(CC=O)c1ccc(F)cc1, CC(=O)CC[C](CC=O)c1ccc(F)cc1 + [H], 3.830
isopropyl: CC(C)CC(CC=O)c1ccc(F)cc1, CC(C)C[C](CC=O)c1ccc(F)cc1 + [H], 3.841